Distorted molecules: computed positions (Å) and forces (kJ/mol/Å, ±0.9); atoms in the order of the SMILES, hydrogens last

# CS/C=C/C=C/C=C/c1ccc(C)cc1

Energy above the relaxed shape: 53.3 kJ/mol

C1: at (3.045, -1.736, 6.869); force (88.9, -23.0, -109.7)
S2: at (2.226, -0.221, 6.357); force (19.5, 24.4, 50.5)
C3: at (1.628, -0.702, 4.811); force (-4.7, -70.2, -21.7)
C4: at (1.456, 0.156, 3.794); force (-122.4, -220.7, -129.6)
C5: at (0.807, -0.280, 2.516); force (103.5, 330.5, 44.2)
C6: at (0.631, 0.646, 1.503); force (-19.4, -235.3, 30.7)
C7: at (0.059, 0.255, 0.240); force (-51.2, -53.6, -30.9)
C8: at (-0.143, 1.085, -0.813); force (132.2, 151.9, 221.9)
C9: at (-0.716, 0.796, -2.058); force (-192.8, -45.5, -252.0)
C10: at (-0.817, 1.837, -3.027); force (0.9, -186.2, 34.5)
C11: at (-1.376, 1.559, -4.275); force (12.0, 62.4, 51.6)
C12: at (-1.925, 0.324, -4.622); force (23.4, 64.1, 7.3)
C13: at (-2.546, 0.115, -5.962); force (-153.9, -84.4, 39.6)
C14: at (-1.878, -0.693, -3.679); force (89.1, 132.4, 151.7)
C15: at (-1.331, -0.455, -2.402); force (71.5, 156.5, -132.2)
H16: at (3.896, -1.991, 6.200); force (-60.5, 24.0, 28.1)
H17: at (3.459, -1.638, 7.850); force (1.8, 33.4, 63.7)
H18: at (2.348, -2.549, 6.867); force (-39.2, -43.3, 2.0)
H19: at (1.351, -1.762, 4.701); force (6.3, 48.7, 6.3)
H20: at (1.754, 1.153, 3.898); force (34.8, 135.2, -0.4)
H21: at (0.494, -1.279, 2.393); force (-27.7, -95.8, -4.8)
H22: at (0.962, 1.646, 1.590); force (27.7, 83.8, 31.5)
H23: at (-0.272, -0.798, 0.151); force (27.1, 59.3, 10.0)
H24: at (0.189, 2.159, -0.668); force (-34.2, -121.0, -19.9)
H25: at (-0.407, 2.794, -2.771); force (6.4, 37.6, -15.1)
H26: at (-1.383, 2.394, -4.952); force (-20.7, 1.5, -49.8)
H27: at (-3.602, -0.295, -5.845); force (111.8, 64.1, -10.9)
H28: at (-2.592, 1.024, -6.544); force (5.4, 11.5, -14.9)
H29: at (-2.025, -0.662, -6.496); force (32.4, -12.7, -40.1)
H30: at (-2.239, -1.646, -3.917); force (-57.6, -120.6, -22.7)
H31: at (-1.267, -1.228, -1.701); force (-10.7, -109.0, 81.1)

# C#Cc1cc(Br)no1

Energy above the relaxed shape: 112.4 kJ/mol

C1: at (2.504, 0.387, -1.307); force (885.1, 272.5, -488.3)
C2: at (1.537, 0.077, -0.841); force (-1120.7, -272.4, 588.6)
C3: at (0.265, -0.125, -0.130); force (159.4, -187.1, 29.9)
C4: at (-0.833, 0.617, 0.201); force (284.9, -117.6, -126.0)
C5: at (-1.542, -0.313, 0.871); force (-592.8, -2.0, 266.8)
Br6: at (-3.384, 0.004, 1.566); force (149.0, -9.5, -54.1)
N7: at (-1.116, -1.506, 1.058); force (106.7, 25.4, -34.3)
O8: at (0.115, -1.409, 0.446); force (139.0, 73.9, -138.5)
H9: at (3.318, 0.647, -1.914); force (61.6, 12.7, -7.0)
H10: at (-0.993, 1.583, -0.088); force (-72.5, 203.9, -37.1)

# C=C(C)/C=C/OCC(=C)c1ccc(Cl)cc1

Energy above the relaxed shape: 200.2 kJ/mol

C1: at (-0.081, 3.844, 3.136); force (-230.7, -200.6, -421.5)
C2: at (-0.798, 3.231, 1.833); force (589.2, 465.2, 1053.3)
C3: at (-1.576, 4.177, 1.192); force (-243.6, 97.3, -300.4)
C4: at (-0.464, 1.936, 1.686); force (-35.6, -296.3, -191.2)
C5: at (-1.022, 1.366, 0.606); force (-3.4, -129.9, -68.2)
O6: at (-0.881, 0.087, 0.187); force (-7.1, -5.8, -11.5)
C7: at (-0.040, -0.739, 0.977); force (-1.4, 3.6, 0.5)
C8: at (0.048, -2.090, 0.334); force (1.2, -1.0, 0.8)
C9: at (-0.237, -3.180, 1.056); force (0.1, 1.0, 1.5)
C10: at (0.510, -2.162, -1.068); force (2.9, 1.8, -3.9)
C11: at (1.334, -1.170, -1.610); force (-2.7, -3.0, 0.9)
C12: at (1.806, -1.260, -2.913); force (-0.5, 0.8, 2.7)
C13: at (1.441, -2.346, -3.693); force (0.4, -1.6, -3.4)
Cl14: at (2.024, -2.465, -5.319); force (-0.7, 0.4, 0.8)
C15: at (0.602, -3.333, -3.194); force (0.0, -1.6, 0.3)
C16: at (0.141, -3.231, -1.890); force (-0.3, 1.2, 1.8)
H17: at (0.566, 3.237, 3.757); force (-5.2, -15.6, -14.5)
H18: at (-0.225, 4.875, 3.422); force (-13.5, 3.4, -17.3)
H19: at (-2.587, 3.770, 1.165); force (-41.0, 31.4, -38.9)
H20: at (-1.213, 4.219, 0.164); force (-39.5, 33.7, -40.8)
H21: at (-1.625, 5.193, 1.577); force (34.4, -31.9, 34.2)
H22: at (0.179, 1.364, 2.339); force (-3.5, 46.3, 16.8)
H23: at (-1.673, 1.909, -0.063); force (-0.6, 0.8, -0.1)
H24: at (-0.444, -0.829, 1.988); force (-0.7, -1.1, -0.5)
H25: at (0.951, -0.278, 1.051); force (1.4, -0.8, -0.5)
H26: at (-0.590, -3.093, 2.073); force (0.0, -0.3, -0.9)
H27: at (-0.104, -4.177, 0.659); force (-0.5, 0.0, 0.2)
H28: at (1.619, -0.315, -1.015); force (0.1, 0.5, 0.2)
H29: at (2.449, -0.495, -3.321); force (0.8, 0.9, -0.5)
H30: at (0.309, -4.162, -3.822); force (0.4, 1.5, 0.3)
H31: at (-0.535, -3.985, -1.512); force (-0.4, -0.7, -0.2)

# OC[C@H]1C[C@@H]1/C=C\c1ccncc1

Energy above the relaxed shape: 162.3 kJ/mol

O1: at (-2.001, 1.865, -1.019); force (-81.9, -5.1, 96.9)
C2: at (-1.294, 1.625, -2.208); force (203.1, 49.0, 175.0)
C3: at (-0.964, 0.191, -2.267); force (408.8, 56.8, 24.2)
C4: at (0.345, -0.261, -2.992); force (-152.3, 134.6, 300.8)
C5: at (0.230, -0.304, -1.410); force (-141.8, -135.6, -176.9)
C6: at (0.121, -1.643, -0.743); force (-27.4, 5.8, -376.3)
C7: at (0.278, -1.981, 0.495); force (34.4, 232.0, 443.9)
C8: at (0.496, -0.958, 1.648); force (81.3, 2.2, 1.9)
C9: at (1.369, -1.341, 2.764); force (-245.8, 291.0, -293.7)
C10: at (1.634, -0.307, 3.637); force (98.7, -17.0, 267.7)
N11: at (1.014, 0.923, 3.697); force (276.7, -310.4, 171.0)
C12: at (0.201, 1.118, 2.729); force (-118.6, 526.3, 111.0)
C13: at (-0.024, 0.393, 1.666); force (-183.9, -505.1, -487.2)
H14: at (-2.369, 2.754, -0.986); force (20.6, -20.5, -24.6)
H15: at (-1.866, 1.862, -3.028); force (-119.7, 86.9, -200.0)
H16: at (-0.369, 2.241, -2.142); force (-32.4, -34.8, -59.6)
H17: at (-1.783, -0.395, -2.360); force (-214.9, -199.2, -14.5)
H18: at (0.293, -1.182, -3.511); force (23.3, -53.2, -44.7)
H19: at (0.932, 0.575, -3.320); force (28.8, -17.9, -49.2)
H20: at (0.728, 0.451, -0.874); force (57.1, 78.6, 41.3)
H21: at (-0.061, -2.465, -1.463); force (2.6, 42.8, 39.8)
H22: at (0.209, -2.954, 0.908); force (-4.4, -97.0, -29.8)
H23: at (1.850, -2.255, 2.637); force (86.6, -131.0, 61.2)
H24: at (2.358, -0.532, 4.482); force (-84.4, 55.3, -106.3)
H25: at (-0.207, 2.135, 2.814); force (-41.8, -37.8, -41.9)
H26: at (-0.753, 0.646, 0.806); force (127.2, 3.3, 169.8)

# N#CCC(=O)/C=C/CN

Energy above the relaxed shape: 339.5 kJ/mol

N1: at (-2.540, 2.434, 0.288); force (0.9, -8.6, 7.7)
C2: at (-1.517, 2.500, -0.245); force (-106.0, 79.9, -24.8)
C3: at (-0.209, 2.554, -0.892); force (-317.2, 108.1, -136.1)
C4: at (0.422, 1.408, -0.418); force (1347.0, 491.2, 254.1)
O5: at (1.910, 1.826, -0.119); force (-591.3, -151.2, -122.4)
C6: at (0.236, 0.138, -0.172); force (-378.1, -376.4, -26.9)
C7: at (1.002, -0.820, 0.356); force (80.8, -33.0, 36.7)
C8: at (0.563, -2.225, 0.601); force (-17.1, 12.3, -11.7)
N9: at (-0.831, -2.442, 0.250); force (0.4, -4.3, 0.6)
H10: at (0.236, 3.536, -0.761); force (51.8, -49.2, 29.6)
H11: at (-0.343, 2.374, -1.961); force (-31.1, 38.3, -25.4)
H12: at (-0.781, -0.068, -0.477); force (-40.8, -114.1, 19.5)
H13: at (2.014, -0.564, 0.649); force (-5.4, 3.4, -0.2)
H14: at (1.180, -2.883, -0.016); force (2.9, 0.4, -0.7)
H15: at (0.809, -2.473, 1.642); force (3.0, 3.6, -0.1)
H16: at (-1.057, -3.425, 0.298); force (0.9, -0.6, 0.5)
H17: at (-1.438, -1.967, 0.906); force (-0.7, 0.5, -0.4)

# Cc1ccc(CC(=S)c2ccc(N)cc2)cc1

Energy above the relaxed shape: 50.3 kJ/mol

C1: at (1.305, 2.192, -4.040); force (-5.0, 49.2, -50.9)
C2: at (0.407, 1.847, -2.884); force (27.8, 61.8, -2.2)
C3: at (-0.363, 0.692, -2.903); force (-27.1, -26.6, 50.8)
C4: at (-1.135, 0.343, -1.799); force (-93.3, -17.1, -1.3)
C5: at (-1.249, 1.184, -0.688); force (54.7, -63.7, -10.2)
C6: at (-2.112, 0.858, 0.500); force (-186.0, -207.9, -199.7)
C7: at (-2.109, -0.664, 0.847); force (-135.7, 198.3, -77.5)
S8: at (-3.443, -1.551, 0.484); force (13.8, -1.0, -1.4)
C9: at (-0.955, -1.137, 1.492); force (235.3, -183.9, 111.7)
C10: at (0.196, -0.353, 1.783); force (-26.2, 161.5, -59.8)
C11: at (1.330, -0.858, 2.407); force (-98.7, 28.8, -74.4)
C12: at (1.365, -2.209, 2.730); force (137.7, -4.3, 142.3)
N13: at (2.458, -2.713, 3.434); force (-12.5, -74.8, -22.1)
C14: at (0.284, -3.024, 2.548); force (-238.5, 57.4, -184.1)
C15: at (-0.849, -2.504, 1.863); force (148.7, 21.0, 110.1)
C16: at (-0.458, 2.306, -0.675); force (68.5, 183.3, 5.0)
C17: at (0.361, 2.684, -1.759); force (-62.0, -105.9, 10.5)
H18: at (2.324, 1.843, -3.818); force (-19.1, 25.8, -16.1)
H19: at (0.973, 1.674, -4.965); force (20.5, 43.1, 51.7)
H20: at (1.316, 3.308, -4.214); force (10.3, -119.2, 9.1)
H21: at (-0.389, 0.045, -3.769); force (17.8, 4.1, -5.6)
H22: at (-1.769, -0.547, -1.816); force (32.9, 16.0, -14.0)
H23: at (-3.172, 1.098, 0.263); force (60.6, -11.0, 7.6)
H24: at (-1.862, 1.419, 1.324); force (78.3, 121.7, 180.7)
H25: at (0.198, 0.730, 1.452); force (7.6, -140.5, 56.4)
H26: at (2.166, -0.211, 2.611); force (14.3, 2.3, 1.5)
H27: at (3.303, -2.210, 3.278); force (46.7, 17.9, -0.8)
H28: at (2.594, -3.722, 3.340); force (-7.9, 67.6, 8.0)
H29: at (0.297, -4.061, 2.820); force (8.2, -24.2, 15.1)
H30: at (-1.662, -3.154, 1.681); force (-71.6, -44.8, -21.6)
H31: at (-0.510, 2.989, 0.185); force (4.2, -32.8, -29.6)
H32: at (0.947, 3.593, -1.742); force (-4.4, -1.9, 11.2)

# CC(=O)N/C=C(\C)P(C)C

Energy above the relaxed shape: 131.6 kJ/mol

C1: at (0.622, -3.470, 2.472); force (-138.4, 82.7, 310.3)
C2: at (-0.038, -2.030, 2.409); force (225.7, -404.5, -228.7)
O3: at (-0.742, -1.722, 3.280); force (-239.7, 213.2, 266.2)
N4: at (0.176, -1.390, 1.213); force (213.5, -339.0, 48.1)
C5: at (-0.303, -0.229, 0.893); force (-314.9, 552.8, -85.0)
C6: at (-0.107, 0.482, -0.276); force (105.4, -266.6, 109.4)
C7: at (0.838, -0.215, -1.310); force (-88.1, 366.8, -85.8)
P8: at (-0.911, 2.062, -0.467); force (31.2, 53.7, 76.4)
C9: at (-1.728, 1.817, -2.054); force (-173.9, -65.3, 3.8)
C10: at (0.533, 3.140, -0.955); force (-289.7, -85.9, -489.0)
H11: at (1.531, -3.555, 1.970); force (135.6, -21.6, -101.2)
H12: at (-0.109, -4.244, 2.166); force (40.5, 55.5, 3.8)
H13: at (0.832, -3.621, 3.621); force (-40.8, 15.1, -221.8)
H14: at (0.835, -1.871, 0.613); force (-21.1, 30.3, -0.9)
H15: at (-1.028, 0.191, 1.669); force (112.6, -53.8, -100.0)
H16: at (1.863, -0.193, -0.957); force (14.7, -44.1, 6.7)
H17: at (0.474, -1.166, -1.637); force (-1.2, -60.8, -11.9)
H18: at (0.825, 0.529, -2.202); force (20.4, -157.6, 101.2)
H19: at (-2.611, 1.109, -1.879); force (119.7, 86.4, -26.6)
H20: at (-1.112, 1.424, -2.840); force (37.4, -26.6, -36.7)
H21: at (-2.153, 2.756, -2.395); force (-6.3, 17.0, -4.3)
H22: at (1.024, 2.644, -1.879); force (-33.2, 96.3, 152.6)
H23: at (0.130, 4.134, -1.277); force (25.3, -79.0, 14.3)
H24: at (1.138, 3.299, -0.184); force (265.3, 34.9, 299.0)

# N#CCO[SiH2]CF

Energy above the relaxed shape: 23.4 kJ/mol

N1: at (3.458, -0.132, 0.658); force (-1.2, 0.3, -1.3)
C2: at (2.541, -0.157, -0.045); force (0.1, -0.3, 0.7)
C3: at (1.362, -0.189, -0.929); force (0.5, -4.9, 0.9)
O4: at (0.467, 0.856, -0.626); force (-5.9, 6.0, 4.5)
Si5: at (-0.593, 0.805, 0.631); force (26.3, -29.2, -6.2)
C6: at (-2.018, -0.341, 0.199); force (74.2, -175.2, -32.0)
F7: at (-1.438, -1.751, -0.068); force (-109.0, 267.7, 49.6)
H8: at (0.890, -1.170, -0.842); force (-1.1, 1.6, -0.3)
H9: at (1.697, -0.059, -1.955); force (0.5, 0.4, 0.0)
H10: at (-1.097, 2.174, 0.809); force (-6.7, -4.1, -2.7)
H11: at (0.075, 0.292, 1.840); force (-2.8, 2.8, -0.2)
H12: at (-2.543, -0.028, -0.704); force (12.3, -33.0, -6.9)
H13: at (-2.749, -0.428, 1.005); force (12.9, -32.3, -6.2)